Distorted molecules, calculated positions (Å), displacements from the relaxed shape (Å), forces (kcal/mol/Å, ±0.2) and work on the way back, half of force times distance (kcal/mol). Atoms in the order of the SMILES, hydrogens last

## CC(=O)N[C@@H](Cl)Cc1ccc(C#N)cc1

26
positions, displacements, forces, work
C 1.944 2.517 -2.038 -0.036 -0.136 -0.119 82.6 94.3 65.0 11.8
C 0.458 2.654 -1.631 -0.031 0.032 0.081 84.5 -33.5 -82.9 5.2
O -0.161 3.522 -2.202 0.092 0.045 -0.056 -43.6 6.6 23.3 2.5
N 0.077 1.532 -1.009 0.055 -0.024 -0.033 -118.1 38.1 -1.0 3.7
C -1.608 1.362 -1.019 -0.241 0.068 -0.140 184.4 -150.6 117.0 35.5
Cl -1.860 0.308 -2.228 0.057 0.106 -0.001 -32.0 -50.3 -82.3 3.5
C -1.784 0.616 0.336 -0.028 -0.067 -0.128 7.7 104.0 103.6 10.2
C -1.000 -0.569 0.953 -0.042 -0.034 0.118 -64.8 50.2 -99.5 5.4
C 0.115 -0.317 1.541 -0.103 0.089 -0.035 196.4 -88.3 70.8 15.3
C 1.250 -1.420 1.814 0.264 0.097 -0.085 -256.1 -48.1 -85.1 32.5
C 0.529 -2.798 1.630 -0.044 -0.016 0.148 76.1 64.7 -17.0 3.4
C 1.365 -3.941 1.706 0.006 -0.005 -0.108 65.0 -140.5 78.3 3.7
N 1.916 -4.981 2.085 -0.080 -0.117 0.004 -60.1 124.4 -55.1 5.0
C -0.687 -2.983 0.937 -0.080 -0.055 0.188 24.7 -43.8 -62.4 5.6
C -1.295 -1.823 0.505 0.067 -0.013 0.075 -113.5 -44.5 -31.3 4.7
H 2.412 3.799 -1.706 0.073 0.141 0.009 -29.2 -83.3 -28.9 7.1
H 2.465 1.997 -1.155 -0.044 0.058 0.136 -5.9 2.6 -42.2 2.7
H 2.416 2.350 -3.102 0.231 -0.078 -0.139 -39.6 0.0 50.8 8.1
H 0.662 0.848 -0.582 0.009 0.051 0.196 5.5 -4.1 0.4 0.0
H -1.937 2.255 -1.108 -0.046 0.028 -0.053 -57.6 135.1 -10.9 -3.5
H -1.586 1.653 1.290 0.018 0.193 0.076 -7.2 -65.4 -64.1 8.8
H -2.789 0.490 0.595 0.030 0.041 0.161 -42.8 -10.7 -6.8 1.4
H 0.568 0.558 1.823 0.037 -0.017 -0.088 -0.7 61.0 8.8 0.9
H 1.872 -1.175 2.533 -0.020 0.237 0.056 84.3 14.7 68.3 -2.8
H -0.818 -4.088 0.298 0.105 -0.176 -0.138 -1.1 77.6 56.6 10.8
H -2.326 -1.843 -0.110 -0.053 0.080 0.028 60.9 -9.9 26.5 1.6

Sum of the work: 183.2 kcal/mol. Energy above the relaxed shape: 208.7 kcal/mol

## O=C(NOc1ccccc1)NC(F)F

22
positions, displacements, forces, work
O 3.535 0.062 -0.578 -0.033 0.007 -0.001 39.7 6.8 1.9 0.6
C 2.376 -0.181 -0.585 -0.005 -0.007 0.034 -83.3 5.8 -60.7 0.8
N 1.682 -0.616 0.498 -0.028 0.003 -0.027 36.8 -9.3 55.2 1.3
O 0.498 -1.248 0.316 0.011 0.010 0.041 -12.8 -24.8 -22.0 0.6
C -0.579 -0.611 0.855 0.019 -0.017 0.016 -14.9 60.0 12.7 0.5
C -0.487 0.668 1.513 0.018 0.057 -0.002 -111.0 -117.5 -36.6 4.3
C -1.650 1.196 2.038 0.024 0.013 0.024 1.6 13.3 -15.0 0.1
C -2.884 0.691 1.837 0.019 0.126 0.001 6.4 -156.8 -69.6 9.9
C -3.046 -0.711 1.126 -0.075 -0.067 -0.024 141.2 105.1 18.6 9.0
C -1.788 -1.243 0.567 0.031 -0.012 -0.082 -70.8 71.2 72.9 4.5
N 1.488 0.041 -1.676 -0.084 -0.001 0.020 132.2 46.3 -19.4 5.8
C 2.079 0.620 -2.899 -0.013 0.066 -0.003 -22.7 -47.1 31.8 1.5
F 1.947 -0.283 -3.911 -0.051 0.082 -0.023 10.1 -4.6 1.4 0.5
F 1.330 1.630 -3.284 -0.022 0.019 0.022 -10.5 33.9 -4.9 -0.4
H 2.281 -1.214 1.061 -0.014 0.012 -0.021 -3.2 6.6 4.1 0.0
H 0.357 1.109 1.653 -0.095 0.020 0.004 118.5 57.6 16.6 5.0
H -1.616 2.141 2.496 -0.003 0.018 -0.048 7.7 23.7 17.6 0.2
H -3.747 0.987 2.267 0.056 -0.033 0.041 -55.0 36.1 29.6 1.5
H -3.974 -1.141 1.049 -0.050 -0.007 0.046 -42.4 -24.1 -8.0 -1.0
H -1.785 -2.155 0.121 0.064 0.017 0.003 1.7 -56.6 -32.5 0.5
H 0.586 -0.254 -1.744 -0.036 0.033 -0.068 -62.8 -24.5 3.8 -0.6
H 3.127 0.887 -2.764 -0.001 0.039 0.001 -6.5 -1.0 2.6 0.0

Sum of the work: 44.7 kcal/mol. Energy above the relaxed shape: 46.3 kcal/mol